Computed effects of one substituent (isolated molecules, 298.15 K, machine-learned potential, ±1.9 kJ/mol):

**Addition of water to the C≡N bond with O**

substituent  molecule                           product                               reaction enthalpy (kJ/mol)
nitro        Cc1ccc(C(O)(C#N)C[N+](=O)[O-])cc1  Cc1ccc(C(O)(C[N+](=O)[O-])C(N)=O)cc1  -110.4
acetoxy      CC(=O)OCC(O)(C#N)c1ccc(C)cc1       CC(=O)OCC(O)(C(N)=O)c1ccc(C)cc1       -102.9
mercapto     Cc1ccc(C(O)(C#N)CS)cc1             Cc1ccc(C(O)(CS)C(N)=O)cc1             -100.3
H            Cc1ccc(C(C)(O)C#N)cc1              Cc1ccc(C(C)(O)C(N)=O)cc1              -93.0
tert-butyl   Cc1ccc(C(O)(C#N)CC(C)(C)C)cc1      Cc1ccc(C(O)(CC(C)(C)C)C(N)=O)cc1      -89.9
cyclobutyl   Cc1ccc(C(O)(C#N)CC2CCC2)cc1        Cc1ccc(C(O)(CC2CCC2)C(N)=O)cc1        -88.0

**Bond dissociation enthalpy**

substituent  molecule        product                bond dissociation enthalpy (kJ/mol)
acetoxy      CC(=O)OCON=O    CC(=O)OC[O] + [N]=O    162.1
methoxy      COCON=O         COC[O] + [N]=O         165.4
phenoxy      O=NOCOc1ccccc1  [N]=O + [O]COc1ccccc1  166.2
carbamoyl    NC(=O)CON=O     NC(=O)C[O] + [N]=O     167.0
tert-butyl   CC(C)(C)CON=O   CC(C)(C)C[O] + [N]=O   168.8
acetamido    CC(=O)NCON=O    CC(=O)NC[O] + [N]=O    169.8
cyanomethyl  N#CCCON=O       N#CCC[O] + [N]=O       170.9
aminomethyl  NCCON=O         NCC[O] + [N]=O         173.7
isopropenyl  C=C(C)CON=O     C=C(C)C[O] + [N]=O     174.0
methyl       CCON=O          CC[O] + [N]=O          174.4
2-furyl      O=NOCc1ccco1    [N]=O + [O]Cc1ccco1    174.5
vinyl        C=CCON=O        C=CC[O] + [N]=O        174.8

substituent      molecule          product                    bond dissociation enthalpy (kJ/mol)
mercapto         SC1CNCCO1         SC1[CH]NCCO1 + [H]         383.5
acetyl           CC(=O)C1CNCCO1    CC(=O)C1[CH]NCCO1 + [H]    384.9
H                C1COCCN1          [CH]1COCCN1 + [H]          385.8
fluoro           FC1CNCCO1         FC1[CH]NCCO1 + [H]         387.5
formyl           O=CC1CNCCO1       O=CC1[CH]NCCO1 + [H]       388.4
ethynyl          C#CC1CNCCO1       C#CC1[CH]NCCO1 + [H]       389.0
cyano            N#CC1CNCCO1       N#CC1[CH]NCCO1 + [H]       389.0
carbamoyl        NC(=O)C1CNCCO1    NC(=O)C1[CH]NCCO1 + [H]    389.5
trifluoromethyl  FC(F)(F)C1CNCCO1  FC(F)(F)C1[CH]NCCO1 + [H]  390.2
ethyl            CCC1CNCCO1        CCC1[CH]NCCO1 + [H]        390.9
carboxy          O=C(O)C1CNCCO1    O=C(O)C1[CH]NCCO1 + [H]    391.1
hydroxy          OC1CNCCO1         OC1[CH]NCCO1 + [H]         392.6